Conformers of Cc1c(C(=O)NP(C)C)oc(NO)c1O, computed (isolated molecules, atoms numbered as in the SMILES, hydrogens last, machine-learned potential, ±0.4 kJ/mol)

conformer: shape, energy above the lowest (kJ/mol)
- 1: C2-C3-C4-O5 -3°; C3-C4-N6-P7 179°; C4-N6-P7-C8 -51°; O10-C11-N12-O13 82°; C11-N12-O13-H27 -122°, 0.0
- 2: C2-C3-C4-O5 -1°; C3-C4-N6-P7 -180°; C4-N6-P7-C8 -51°; O10-C11-N12-O13 -143°; C11-N12-O13-H27 111°; hydrogen bond O15-H···O13 2.17 Å, 1.6
- 3: C2-C3-C4-O5 3°; C3-C4-N6-P7 179°; C4-N6-P7-C8 -50°; O10-C11-N12-O13 -74°; C11-N12-O13-H27 -117°, 2.9
- 4: C2-C3-C4-O5 -1°; C3-C4-N6-P7 175°; C4-N6-P7-C8 180°; O10-C11-N12-O13 147°; C11-N12-O13-H27 -111°; hydrogen bond O15-H···O13 2.15 Å, 9.7
- 5: C2-C3-C4-O5 26°; C3-C4-N6-P7 27°; C4-N6-P7-C8 -118°; O10-C11-N12-O13 148°; C11-N12-O13-H27 -111°; hydrogen bond O15-H···O13 2.13 Å, 20.9